Computed proton affinities (isolated molecules, 298.15 K, ±0.4 kcal/mol):

CO[SiH2]F:

ion formed: atom; proton affinity (kcal/mol)
- C[OH+][SiH2]F: O; 180.5

CO[SiH2]N(C)C:

- CO[SiH2][NH+](C)C: N; 222.2
- C[OH+][SiH2]N(C)C: O; 198.6